Computed enthalpies of isomers (isolated molecules, 298.15 K):

**C11H15ClO3 (±0.2 kcal/mol)**

{"isomer": "OCC[C@H](O)[C@@H](O)Cc1ccc(Cl)cc1", "relative_enthalpy_kcal_per_mol": 0.0}
{"isomer": "OCC[C@H](O)[C@H](O)Cc1ccc(Cl)cc1", "relative_enthalpy_kcal_per_mol": 0.2}

**C13H12ClNO (±0.7 kcal/mol)**

{"isomer": "OCCc1ncccc1-c1ccc(Cl)cc1", "relative_enthalpy_kcal_per_mol": 0.0}
{"isomer": "N#CC[C@H]1CC[C@H](c2ccc(Cl)cc2)C1=O", "relative_enthalpy_kcal_per_mol": 2.1}
{"isomer": "O[C@H](Cc1ccc(Cl)cc1)c1ccncc1", "relative_enthalpy_kcal_per_mol": 2.7}
{"isomer": "NC(=O)[C@@H]1C=C[C@H](c2ccc(Cl)cc2)C=C1", "relative_enthalpy_kcal_per_mol": 4.2}
{"isomer": "Cl[C@H](COc1ccccc1)c1ccncc1", "relative_enthalpy_kcal_per_mol": 12.4}
{"isomer": "COCc1ncccc1-c1ccc(Cl)cc1", "relative_enthalpy_kcal_per_mol": 13.2}
{"isomer": "C=C[C@H](Cl)OC/C=C/c1ccc(C#N)cc1", "relative_enthalpy_kcal_per_mol": 37.9}
{"isomer": "Clc1ccc(-c2cc(C3CCC3)on2)cc1", "relative_enthalpy_kcal_per_mol": 44.3}
{"isomer": "C=C[C@H](C#N)OC/C=C/c1ccc(Cl)cc1", "relative_enthalpy_kcal_per_mol": 45.2}

**C7H8N2O2 (±0.5 kcal/mol)**

{"isomer": "CC(=O)Oc1ncc(C)cn1", "relative_enthalpy_kcal_per_mol": 0.0}
{"isomer": "COC(=O)c1cnc(C)nc1", "relative_enthalpy_kcal_per_mol": 2.5}
{"isomer": "CC(=O)Oc1cnc(C)nc1", "relative_enthalpy_kcal_per_mol": 4.0}
{"isomer": "COC(=O)c1ncc(C)cn1", "relative_enthalpy_kcal_per_mol": 10.4}
{"isomer": "COc1cnc(C(C)=O)nc1", "relative_enthalpy_kcal_per_mol": 25.7}